Geometry, calculated (gas phase, Å, at the energy minimum)

18
C5H10BrNO
H -0.62 -0.63 1.46
C 0.66 0.72 0.42
H 0.98 -2.44 1.40
O -1.46 -0.47 -1.07
H -0.79 -2.25 -0.39
H 1.77 -1.12 1.93
H 1.53 0.68 -0.22
C -1.00 0.82 -1.41
H 0.41 -1.33 -1.32
H -0.08 2.54 -0.48
Br 1.30 1.59 2.06
H -1.25 1.69 0.54
C 0.19 -0.69 0.72
N 1.31 -1.52 1.12
C -0.45 1.55 -0.19
H -0.23 0.75 -2.19
H -1.86 1.35 -1.82
C -0.39 -1.26 -0.57

Structure: N[C@@H]1COCC[C@H]1Br

46
C18H24N2O2
C 1.00 -0.78 -3.63
C -2.51 -0.78 2.68
C 3.85 -1.88 -3.85
C -3.65 -0.47 3.68
H 0.82 -2.54 -4.86
H 4.91 -0.27 -2.94
H -2.92 -1.14 1.74
C 1.50 -2.15 -4.10
H -4.30 2.34 3.33
C -3.30 1.95 3.53
O 2.77 -2.11 -4.73
C 0.38 0.29 1.24
H -2.41 0.70 5.01
N -0.46 -0.85 -3.60
C -1.79 2.99 2.58
C 1.56 -0.40 -2.28
H 3.04 0.56 1.17
H -4.13 0.95 5.25
C 0.73 -0.24 -1.18
H -0.70 2.97 2.64
O -2.40 3.02 3.89
H 1.51 -2.85 -3.26
C -1.64 0.44 2.39
H -0.81 -1.02 -4.53
H 3.83 -2.61 -3.03
H 4.74 -2.05 -4.45
H -4.58 -0.31 3.13
H -1.87 -1.58 3.07
C 3.90 -0.46 -3.28
C 3.46 0.11 -0.89
H -2.11 3.85 1.98
H 3.70 0.24 -4.10
H 4.53 0.25 -0.78
H 1.37 -0.05 -4.37
H -0.95 0.60 3.23
H -3.05 1.65 1.31
H -0.85 0.03 -3.29
C 1.26 0.11 0.07
C 2.63 0.29 0.21
C 2.95 -0.23 -2.13
N -0.89 0.22 1.16
H -0.33 -0.40 -1.26
C -3.36 0.79 4.50
H -3.82 -1.32 4.33
H 0.89 0.49 2.19
C -2.50 1.68 2.24

Structure: N[C@@H]1COCCc2ccc(/C=N/[C@@H]3CCC[C@H]4OC[C@@H]34)cc21